## Calculated enthalpies of isomers (gas phase, 298.15 K)

### C6H12N2O3 (±0.2 kcal/mol)

{"isomer": "N[C@@H](C(=O)O)[C@H]1NCCCO1", "relative_enthalpy_kcal_per_mol": 0.0}
{"isomer": "N[C@@H](C(=O)O)[C@@H]1NCCCO1", "relative_enthalpy_kcal_per_mol": 0.4}

### C12H13NO3 (±0.3 kcal/mol)

{"isomer": "COc1ccc(/C=C(\\C2CC2)[N+](=O)[O-])cc1", "relative_enthalpy_kcal_per_mol": 0.0}
{"isomer": "COc1ccc(/C=C(/C2CC2)[N+](=O)[O-])cc1", "relative_enthalpy_kcal_per_mol": 3.2}

### C18H19N3O3 (±0.3 kcal/mol)

{"isomer": "CC(C)c1cnccc1/C=C\\N(C(=O)O)C(=O)Nc1ccccc1", "relative_enthalpy_kcal_per_mol": 0.0}
{"isomer": "CC(C)c1cnccc1/C=C/N(C(=O)O)C(=O)Nc1ccccc1", "relative_enthalpy_kcal_per_mol": 1.6}

### C7H12O2 (±0.19 kcal/mol)

{"isomer": "O[C@@H]1CC[C@H]([C@H]2CO2)C1", "relative_enthalpy_kcal_per_mol": 0.0}
{"isomer": "O[C@@H]1CC[C@H]([C@@H]2CO2)C1", "relative_enthalpy_kcal_per_mol": 1.3}
{"isomer": "O[C@@H]1CC[C@@H]([C@@H]2CO2)C1", "relative_enthalpy_kcal_per_mol": 1.4}
{"isomer": "O[C@@H]1CC[C@@H]([C@H]2CO2)C1", "relative_enthalpy_kcal_per_mol": 1.5}

### C11H13NO2 (±0.6 kcal/mol)

{"isomer": "O=C(O)N1CC[C@@H](c2ccccc2)C1", "relative_enthalpy_kcal_per_mol": 0.0}
{"isomer": "O=C(O)[C@@H]1CCN(c2ccccc2)C1", "relative_enthalpy_kcal_per_mol": 11.3}
{"isomer": "O=CN1CCO[C@@H](c2ccccc2)C1", "relative_enthalpy_kcal_per_mol": 24.3}
{"isomer": "O=C[C@@H]1CN(c2ccccc2)CCO1", "relative_enthalpy_kcal_per_mol": 43.8}

### C13H15N3O3 (±0.8 kcal/mol)

{"isomer": "NNc1cncc(Oc2ccccc2CCO)c1O", "relative_enthalpy_kcal_per_mol": 0.0}
{"isomer": "CCOc1ccc2nncc(/C=N/O)c2c1OCC", "relative_enthalpy_kcal_per_mol": 41.9}

### C5H10N2O4 (±0.5 kcal/mol)

{"isomer": "CN(C)[C@@H](NC(=O)O)C(=O)O", "relative_enthalpy_kcal_per_mol": 0.0}
{"isomer": "CC(=O)N[C@@H](O)C(=O)OCN", "relative_enthalpy_kcal_per_mol": 5.4}
{"isomer": "COCNC(=O)NCC(=O)O", "relative_enthalpy_kcal_per_mol": 5.4}
{"isomer": "COCNC(=O)NC(=O)OC", "relative_enthalpy_kcal_per_mol": 5.7}
{"isomer": "CC(=O)O[C@@H](N)C(=O)OCN", "relative_enthalpy_kcal_per_mol": 8.3}
{"isomer": "COC(=O)[C@@H](N)C(=O)OCN", "relative_enthalpy_kcal_per_mol": 15.6}
{"isomer": "C[C@@H](CN)OC(=O)C[N+](=O)[O-]", "relative_enthalpy_kcal_per_mol": 80.3}
{"isomer": "CN(C[N+](=O)[O-])C(=O)CCO", "relative_enthalpy_kcal_per_mol": 81.0}
{"isomer": "COC/C(=N\\C[N+](=O)[O-])OC", "relative_enthalpy_kcal_per_mol": 112.8}
{"isomer": "CO[C@@H]1CN([N+](=O)[O-])CCO1", "relative_enthalpy_kcal_per_mol": 114.4}
{"isomer": "CON1CCO[C@@H]([N+](=O)[O-])C1", "relative_enthalpy_kcal_per_mol": 137.5}
{"isomer": "O=[N+]([O-])CCCCC[N+](=O)[O-]", "relative_enthalpy_kcal_per_mol": 140.6}

### C14H16N2O5 (±0.9 kcal/mol)

{"isomer": "CC(C)(C)OC(=O)Cc1ocnc1CC(=O)c1cocn1", "relative_enthalpy_kcal_per_mol": 0.0}
{"isomer": "CO[C@@H](OC(=O)c1cn[nH]c1)Oc1cccc(CCO)c1", "relative_enthalpy_kcal_per_mol": 12.3}